Distorted molecules, calculated positions (nm) and forces (kJ/mol/nm, ±9). Atoms in the order of the SMILES, hydrogens last

**NCSCc1ccc(Cl)cc1**

Energy above the relaxed shape: 176.7 kJ/mol

atom x y z Fx Fy Fz
N1 -0.2891 -0.0995 0.0275 3346 3208 1965
C2 -0.1666 -0.1753 0.0473 -358 366 -1429
S3 -0.0799 -0.2254 -0.1112 15 285 562
C4 -0.0320 -0.0623 -0.1710 1137 198 3604
C5 0.0563 0.0169 -0.0669 -3243 -734 -1380
C6 0.1737 -0.0409 -0.0212 -3225 10959 4482
C7 0.2464 0.0386 0.0708 -61 497 703
C8 0.1982 0.1660 0.1175 811 -2132 -965
Cl9 0.2935 0.2554 0.2292 -21 101 13
C10 0.0792 0.2126 0.0689 -2007 2403 346
C11 -0.0020 0.1379 -0.0187 3744 -1227 708
H12 -0.3566 -0.1349 -0.0317 -1037 -766 -1559
H13 -0.2564 0.0008 0.0050 -1359 -2159 181
H14 -0.1861 -0.2715 0.0845 -489 -1160 738
H15 -0.0996 -0.1249 0.1179 -129 85 -455
H16 0.0240 -0.0740 -0.2550 1446 -594 -2470
H17 -0.1156 -0.0058 -0.1942 -1654 1041 -438
H18 0.2133 -0.1173 -0.0484 3878 -8892 -3393
H19 0.3416 0.0038 0.1133 -463 101 -322
H20 0.0415 0.3171 0.0993 690 -1732 -275
H21 -0.0928 0.1797 -0.0503 -1022 151 -615

**CC(C)(C)/C=C/C=C\C=C\Br**

Energy above the relaxed shape: 94.8 kJ/mol

atom x y z Fx Fy Fz
C1 0.0780 0.2307 0.1854 -42 23 -1
C2 0.1255 0.1213 0.0892 220 371 -27
C3 0.2662 0.0768 0.1303 2040 2646 -100
C4 0.1294 0.1769 -0.0526 -46 10 -24
C5 0.0329 0.0036 0.1024 101 -78 83
C6 -0.0415 -0.0525 0.0059 14 -1 -17
C7 -0.1278 -0.1662 0.0312 -10 8 6
C8 -0.2055 -0.2295 -0.0592 -16 -6 -26
C9 -0.2171 -0.1954 -0.1996 1 -2 23
C10 -0.2977 -0.2635 -0.2816 -10 -11 0
Br11 -0.3158 -0.2219 -0.4638 8 4 0
H12 -0.0214 0.2660 0.1579 2 -17 4
H13 0.0737 0.1933 0.2878 4 -1 5
H14 0.1466 0.3155 0.1831 1 -31 -13
H15 0.3041 0.0004 0.0623 193 214 -33
H16 0.2661 0.0354 0.2312 175 223 43
H17 0.3554 0.1870 0.1281 -2658 -3340 75
H18 0.1975 0.2619 -0.0570 9 -9 18
H19 0.1645 0.1020 -0.1237 7 -6 -5
H20 0.0309 0.2112 -0.0845 3 -15 7
H21 0.0273 -0.0390 0.2024 -13 4 -10
H22 -0.0378 -0.0122 -0.0944 1 -2 -9
H23 -0.1293 -0.2029 0.1332 7 2 2
H24 -0.2653 -0.3134 -0.0254 7 1 2
H25 -0.1595 -0.1129 -0.2392 5 10 -1
H26 -0.3585 -0.3470 -0.2502 1 3 -2

**CC(=O)N/C=C\c1cccs1**

Energy above the relaxed shape: 153.0 kJ/mol

atom x y z Fx Fy Fz
C1 -0.1971 -0.0434 0.3129 3907 -367 -2060
C2 -0.1555 -0.1441 0.1951 1478 8495 1589
O3 -0.1896 -0.2514 0.1985 -2124 -7731 -282
N4 -0.0759 -0.0877 0.0956 -81 2269 300
C5 -0.0490 -0.1577 -0.0185 3086 2521 -2883
C6 0.0336 -0.1087 -0.1269 -3272 -2035 3787
C7 0.0877 0.0241 -0.1332 708 -1471 -1468
C8 0.1468 0.0661 -0.2496 -790 -608 -3819
C9 0.1907 0.1970 -0.2536 1826 2161 3102
C10 0.1917 0.2491 -0.1176 -429 -882 -2518
S11 0.1167 0.1379 -0.0137 -46 600 1162
H12 -0.1902 -0.1026 0.4010 -217 -63 717
H13 -0.2893 -0.0051 0.2901 -2385 666 -217
H14 -0.1244 0.0425 0.3116 -638 -798 395
H15 -0.0632 0.0179 0.0951 -253 -2043 159
H16 -0.0873 -0.2540 -0.0166 -535 -1565 -242
H17 0.0363 -0.1831 -0.2066 453 772 -142
H18 0.1415 0.0108 -0.3509 -15 465 2007
H19 0.2450 0.2520 -0.3331 -707 -666 460
H20 0.2287 0.3411 -0.0776 33 282 -48

**CC(=O)N/C=N/O**

Energy above the relaxed shape: 22.7 kJ/mol

atom x y z Fx Fy Fz
C1 -0.0156 -0.1404 0.1943 1122 897 798
C2 0.0352 -0.0211 0.1152 -632 -1425 -1004
O3 0.1183 0.0572 0.1524 270 500 419
N4 -0.0190 -0.0179 -0.0119 1244 2532 -944
C5 0.0162 0.0863 -0.1060 707 -1443 3635
N6 -0.0373 0.0864 -0.2167 -1504 -676 -2060
O7 0.0092 0.1904 -0.2934 551 742 -25
H8 -0.0629 -0.1002 0.2820 -439 157 397
H9 -0.0843 -0.2022 0.1417 -317 -499 -407
H10 0.0707 -0.1947 0.2343 -197 -85 -391
H11 -0.0833 -0.0841 -0.0458 -684 -779 -90
H12 0.0896 0.1574 -0.0728 187 157 190
H13 -0.0356 0.1788 -0.3761 -308 -77 -519

**O=C[C@@H]([SiH3])/C=C\Oc1ccccc1**

Energy above the relaxed shape: 97.9 kJ/mol

atom x y z Fx Fy Fz
O1 0.2956 -0.0718 0.3803 429 453 637
C2 0.2836 -0.1302 0.2771 -319 -1873 -824
C3 0.1772 -0.1046 0.1753 944 1301 -1765
Si4 0.0403 -0.2266 0.1786 -901 -1980 667
C5 0.1152 0.0324 0.1812 1053 -363 3347
C6 0.0650 0.1021 0.0841 -356 -548 -1445
O7 0.0667 0.0415 -0.0403 -878 1206 -1099
C8 -0.0387 0.0772 -0.1251 -1673 -18 653
C9 -0.0212 0.0763 -0.2645 4653 -1741 1422
C10 -0.1213 0.0975 -0.3499 -2266 881 -1592
C11 -0.2505 0.1292 -0.3002 446 176 -2457
C12 -0.2704 0.1346 -0.1665 -1800 -71 1456
C13 -0.1700 0.1037 -0.0748 2250 50 -3692
H14 0.3422 -0.2259 0.2498 -203 1131 496
H15 0.2262 -0.1158 0.0738 -468 -114 858
H16 -0.0372 -0.2116 0.3111 636 -215 -807
H17 -0.0548 -0.1994 0.0704 26 118 -137
H18 0.0932 -0.3741 0.1563 -431 1346 379
H19 0.1162 0.0807 0.2810 76 -367 -672
H20 0.0261 0.2008 0.0994 -226 290 -467
H21 0.0863 0.0439 -0.2981 -2106 817 404
H22 -0.1056 0.0986 -0.4588 20 -146 645
H23 -0.3277 0.1549 -0.3762 460 -309 929
H24 -0.3737 0.1556 -0.1275 1179 -80 -352
H25 -0.1875 0.1176 0.0226 -544 55 3415

**N=C(CC1CCC1)OCc1ccc(F)cc1**

Energy above the relaxed shape: 57.7 kJ/mol

atom x y z Fx Fy Fz
N1 -0.0651 -0.1691 -0.2280 923 249 1014
C2 0.0046 -0.1392 -0.1226 -300 -630 -1621
C3 0.1539 -0.1530 -0.1034 -182 -781 -252
C4 0.2221 -0.0208 -0.0838 393 -28 -1200
C5 0.3761 -0.0174 -0.0867 -204 1086 1192
C6 0.3699 0.1195 -0.1584 -1949 -1752 -306
C7 0.2243 0.0789 -0.2038 212 85 845
O8 -0.0537 -0.0881 -0.0132 1138 -19 278
C9 -0.1894 -0.0622 -0.0217 -2532 -1406 -2961
C10 -0.2397 0.0029 0.0968 -215 726 2792
C11 -0.2010 0.1349 0.1285 -1678 -1801 784
C12 -0.2460 0.1918 0.2481 1271 1034 -764
C13 -0.3157 0.1186 0.3399 -280 279 -670
F14 -0.3571 0.1819 0.4504 -60 -406 227
C15 -0.3533 -0.0116 0.3105 -743 622 2116
C16 -0.3163 -0.0691 0.1945 1363 489 -2277
H17 -0.0036 -0.2074 -0.3010 -212 243 461
H18 0.1715 -0.2174 -0.0172 -61 29 218
H19 0.1974 -0.2081 -0.1886 -263 363 124
H20 0.1803 0.0276 0.0016 -72 404 726
H21 0.4284 -0.0163 0.0082 35 -189 229
H22 0.4163 -0.0958 -0.1464 269 -506 -672
H23 0.4380 0.1333 -0.2362 1119 548 -1006
H24 0.3609 0.2015 -0.0923 328 759 705
H25 0.2247 0.0251 -0.2978 -50 15 -211
H26 0.1468 0.1554 -0.2008 79 11 -288
H27 -0.2127 -0.0011 -0.1134 457 -393 708
H28 -0.2488 -0.1591 -0.0422 982 1174 369
H29 -0.1463 0.1895 0.0579 724 785 -696
H30 -0.2180 0.2955 0.2662 -248 -244 265
H31 -0.4124 -0.0630 0.3848 -40 -206 -32
H32 -0.3421 -0.1702 0.1731 -206 -538 -97